Conformers of CC(=O)N[C@H]1CCS[C@](CC(F)(F)F)(C(=O)Nc2nncs2)[C@H]1Cl, calculated (isolated molecules, atoms numbered as in the SMILES, hydrogens last, from a machine-learned potential, ±0.004 eV)

| conformer | shape | relative energy (eV) |
| --- | --- | --- |
| 1 | C1-C2-N4-C5 -176°; C2-N4-C5-C6 81°; S8-C9-C10-C11 -72°; C9-C10-C11-F12 -65°; S8-C9-C15-O16 -165°; N4 on C5 equatorial; C10 on C9 equatorial; C15 on C9 axial; Cl24 on C23 axial | 0.000 |
| 2 | C1-C2-N4-C5 178°; C2-N4-C5-C6 156°; S8-C9-C10-C11 -54°; C9-C10-C11-F12 87°; S8-C9-C15-O16 168° | 0.268 |
| 3 | C1-C2-N4-C5 169°; C2-N4-C5-C6 73°; S8-C9-C10-C11 -48°; C9-C10-C11-F12 -36°; S8-C9-C15-O16 144°; N4 on C5 axial; C10 on C9 axial; C15 on C9 equatorial; Cl24 on C23 equatorial | 0.271 |
| 4 | C1-C2-N4-C5 -179°; C2-N4-C5-C6 87°; S8-C9-C10-C11 -167°; C9-C10-C11-F12 69°; S8-C9-C15-O16 -129° | 0.398 |
| 5 | C1-C2-N4-C5 -180°; C2-N4-C5-C6 89°; S8-C9-C10-C11 -167°; C9-C10-C11-F12 -173°; S8-C9-C15-O16 -133° | 0.398 |